Calculated positions (Å), relaxed molecules. Atoms in the order of the SMILES, hydrogens last

N#C[C@@H]1C=C1Cc1ccccc1

21
N#C[C@@H]1C=C1Cc1ccccc1
N 1.634 -3.540 2.360
C 0.752 -2.940 1.909
C -0.339 -2.181 1.324
C -1.161 -2.786 0.212
C -0.310 -1.887 -0.155
C 0.374 -1.016 -1.134
C 0.223 0.436 -0.749
C 1.095 1.013 0.172
C 0.934 2.339 0.559
C -0.104 3.098 0.030
C -0.978 2.527 -0.887
C -0.816 1.201 -1.272
H -0.787 -1.470 2.009
H -1.929 -3.506 0.009
H -0.035 -1.199 -2.127
H 1.432 -1.287 -1.153
H 1.906 0.424 0.583
H 1.618 2.777 1.272
H -0.228 4.130 0.328
H -1.786 3.113 -1.304
H -1.499 0.758 -1.985

Bonds of each atom but hydrogen, with their lengths:
N1: C2 1.158
C2: N1 1.158, C3 1.452
C3: C2 1.452, C4 1.509, C5 1.508, H13 1.084
C4: C3 1.509, C5 1.291, H14 1.072
C5: C3 1.508, C4 1.291, C6 1.478
C6: C5 1.478, C7 1.510, H15 1.089, H16 1.092
C7: C6 1.510, C8 1.393, C12 1.392
C8: C7 1.393, C9 1.391, H17 1.083
C9: C8 1.391, C10 1.390, H18 1.081
C10: C9 1.390, C11 1.390, H19 1.081
C11: C10 1.390, C12 1.390, H20 1.082
C12: C7 1.392, C11 1.390, H21 1.082

Double bond: C4=C5
Triple bond: N1#C2
Aromatic bonds: C7:C8, C7:C12, C8:C9, C9:C10, C10:C11, C11:C12

Angles: N1–C2–C3 179°, C2–C3–C4 120°, C2–C3–C5 119°, C4–C3–C5 51°, C3–C4–C5 65°, C3–C5–C4 65°, C3–C5–C6 141°, C4–C5–C6 155°, C5–C6–C7 111°, C6–C7–C8 120°, C6–C7–C12 120°, C8–C7–C12 119°, C7–C8–C9 120°, C8–C9–C10 120°, C9–C10–C11 120°, C10–C11–C12 120°, C7–C12–C11 120°

O=[N+]([O-])/C=C/C=C/C1CC1

19
O=[N+]([O-])/C=C/C=C/C1CC1
O 1.386 -2.106 -3.677
N 2.014 -1.097 -3.389
O 2.914 -0.614 -4.066
C 1.698 -0.392 -2.163
C 0.735 -0.835 -1.352
C 0.379 -0.171 -0.119
C -0.596 -0.636 0.680
C -1.070 -0.006 1.926
C -0.684 1.391 2.308
C -2.082 1.118 1.834
H 2.316 0.477 -2.017
H 0.199 -1.730 -1.638
H 0.930 0.722 0.151
H -1.107 -1.546 0.382
H -1.235 -0.696 2.742
H -0.034 1.941 1.646
H -0.535 1.594 3.356
H -2.883 1.133 2.556
H -2.343 1.452 0.842

Bonds of each atom but hydrogen, with their lengths:
O1: N2 1.223
N2: O1 1.223, O3 1.225, C4 1.449
O3: N2 1.225
C4: N2 1.449, C5 1.335, H11 1.076
C5: C4 1.335, C6 1.445, H12 1.082
C6: C5 1.445, C7 1.344, H13 1.083
C7: C6 1.344, C8 1.474, H14 1.085
C8: C7 1.474, C9 1.499, C10 1.515, H15 1.081
C9: C8 1.499, C10 1.501, H16 1.079, H17 1.078
C10: C8 1.515, C9 1.501, H18 1.078, H19 1.079

Double bonds: O1=N2, C4=C5, C6=C7

Angles: O1–N2–O3 125°, O1–N2–C4 119°, O3–N2–C4 116°, N2–C4–C5 121°, C4–C5–C6 123°, C5–C6–C7 122°, C6–C7–C8 126°, C7–C8–C9 122°, C7–C8–C10 119°, C9–C8–C10 60°, C8–C9–C10 61°, C8–C10–C9 60°

C[Si](C)(C)/C=N/CCO

24
C[Si](C)(C)/C=N/CCO
C 1.134 -2.447 -0.346
Si 0.481 -1.161 0.841
C 1.837 -0.037 1.430
C -0.387 -1.997 2.267
C -0.802 -0.131 -0.081
N -0.586 1.098 -0.352
C -1.598 1.829 -1.100
C -0.914 2.528 -2.261
O 0.098 3.401 -1.803
H 0.328 -3.067 -0.741
H 1.643 -1.980 -1.188
H 1.845 -3.107 0.154
H 2.280 0.504 0.595
H 2.625 -0.605 1.927
H 1.453 0.701 2.135
H -0.808 -1.264 2.957
H 0.304 -2.627 2.830
H -1.201 -2.633 1.915
H -1.753 -0.588 -0.406
H -2.402 1.174 -1.455
H -2.017 2.588 -0.436
H -0.502 1.775 -2.941
H -1.632 3.130 -2.815
H 0.577 2.913 -1.126

Bonds of each atom but hydrogen, with their lengths:
C1: Si2 1.868, H10 1.091, H11 1.089, H12 1.091
Si2: C1 1.868, C3 1.857, C4 1.867, C5 1.886
C3: Si2 1.857, H13 1.089, H14 1.091, H15 1.090
C4: Si2 1.867, H16 1.091, H17 1.091, H18 1.091
C5: Si2 1.886, N6 1.277, H19 1.104
N6: C5 1.277, C7 1.455
C7: N6 1.455, C8 1.518, H20 1.096, H21 1.092
C8: C7 1.518, O9 1.413, H22 1.095, H23 1.089
O9: C8 1.413, H24 0.962

Double bond: C5=N6

Angles: C1–Si2–C3 111°, C1–Si2–C4 110°, C1–Si2–C5 108°, C3–Si2–C4 112°, C3–Si2–C5 109°, C4–Si2–C5 108°, Si2–C5–N6 121°, C5–N6–C7 118°, N6–C7–C8 108°, C7–C8–O9 111°